# Proton affinities, computed (gas phase, 298.15 K, machine-learned potential, ±0.02 eV)

## ClCPCc1ccccc1

{"ion_formed": "ClC[PH2+]Cc1ccccc1", "atom": "P", "proton_affinity_ev": 9.222}

## Clc1ccc(CPc2ccc(Cl)cc2)cc1

{"ion_formed": "Clc1ccc(C[PH2+]c2ccc(Cl)cc2)cc1", "atom": "P", "proton_affinity_ev": 9.416}